## Electron affinities of radicals, computed (gas phase, 298.15 K, ±0.5 kcal/mol)

radical           anion              electron affinity (kcal/mol)
[C]#CCOC(=O)NCCO  [C-]#CCOC(=O)NCCO  78.8
C#CCOC(=O)[N]CCO  C#CCOC(=O)[N-]CCO  73.3
C#CCOC(=O)NCC[O]  C#CCOC(=O)NCC[O-]  57.8